# Bonds broken and formed (calculated, gas phase, 298.15 K, bond dissociation enthalpies in kJ/mol, ±3 kJ/mol)

COC(=O)c1ccc2nc(CN)[nH]c2c1 + C (methane) -> COC(=O)c1ccc2nc(C)[nH]c2c1 + CN (methylamine)
Broken: C-C in COC(=O)c1ccc2nc(CN)[nH]c2c1 435, C-H in C (methane) 438
Formed: C-C in COC(=O)c1ccc2nc(C)[nH]c2c1 461, C-H in CN (methylamine) 388
ΔH = 873 - 849 = 24 kJ/mol